**Reaction thermochemistry (computed, isolated molecules, 298.15 K, machine-learned potential, ±0.5 kcal/mol)**

reaction,type,ΔH (kcal/mol),Gibbs energy of reaction (kcal/mol),log10 K
CCOC1(Cl)CS1 + C = CC + COC1(Cl)CS1,exchange of groups with methane,6.0,5.3,-3.9
CCOC1(Cl)CS1 = CCOC1=CS1 + Cl,loss of hydrogen chloride,45.1,33.4,-24.5
CCOC1(Cl)CS1 + O = CCOC1(O)CS1 + Cl,exchange of chlorine for hydroxyl,-1.4,-1.0,0.7
CCOC1(Cl)CS1 + ClCl = CCOC1(Cl)SC1Cl + Cl,chlorination of a saturated carbon,-25.5,-25.1,18.4